Calculated geometry (isolated molecules, Å, at the energy minimum):

**CO[C@H]1CC[C@@H]2SCCC[C@@H]2O1, C9H16O2S**

Rotational constants (GHz): 1.737, 0.520, 0.448

28
C9H16O2S
H -1.849 -1.555 0.363
H -0.417 -0.486 -2.928
H 3.403 -0.570 -1.507
S -2.699 0.342 1.410
H 0.046 2.660 2.387
C -0.101 -0.490 0.935
H -0.816 -1.903 -1.952
H -1.254 1.023 -1.150
H 3.632 -2.218 -2.130
O 0.777 -1.250 0.104
C -1.512 -0.037 -1.103
C 3.040 -1.601 -1.463
C 0.441 0.912 1.199
C -1.512 -0.516 0.344
H 1.267 0.203 -1.269
C -0.417 1.691 2.190
H -1.800 2.468 0.721
C -1.824 1.904 1.655
H -0.473 1.154 3.139
H -2.514 -0.135 -1.520
H -0.117 -1.031 1.881
O 1.700 -1.676 -1.919
H 3.128 -1.969 -0.442
H 1.459 0.806 1.576
H -2.437 2.462 2.362
C 0.851 -0.816 -1.245
H 0.504 1.482 0.270
C -0.507 -0.857 -1.908

**CC(=O)N[C@H]1C[C@H](C(N)=O)[C@H]1C, C8H14N2O2**

Rotational constants (GHz): 2.063, 0.481, 0.463

26
C8H14N2O2
H 1.335 -1.850 0.289
C -2.924 -0.001 0.078
H -3.530 -1.973 0.037
O 1.937 0.418 1.998
C -1.679 -0.359 -0.696
O -3.140 1.114 0.515
H -1.901 -1.112 -1.452
N 1.412 0.975 -0.118
H -0.061 -2.745 -0.319
H -0.775 -0.966 1.280
C -0.887 0.880 -1.164
N -3.788 -1.036 0.277
H 0.721 -1.534 -1.336
H -4.542 -0.895 0.924
H -0.339 0.667 -2.082
H -1.451 1.802 -1.264
H 3.924 1.271 -0.470
C 0.004 0.743 0.078
C -0.493 -0.717 0.259
C 3.731 1.159 0.595
C 2.294 0.813 0.900
H 4.371 0.382 1.002
H -0.363 1.358 0.897
H 1.739 1.286 -1.014
C 0.430 -1.772 -0.312
H 3.975 2.093 1.097

**CC(=O)N[C@H]1C[C@H](C(N)=O)[C@@H]1C, C8H14N2O2**

Rotational constants (GHz): 2.268, 0.481, 0.472

26
C8H14N2O2
N -3.450 -0.675 1.526
H -0.417 0.033 2.960
H -0.443 1.507 -0.481
C 2.297 -0.227 -1.250
H 0.645 -0.959 0.907
O -2.891 1.035 0.170
H 0.771 1.135 2.273
H -3.276 -1.606 1.851
C 0.054 0.540 -0.523
C 3.633 0.234 -1.782
H -0.951 1.422 2.005
H -0.330 -1.321 -1.598
H -1.520 -1.906 0.462
C -0.187 0.648 2.089
C -0.888 -0.492 -1.173
H 3.583 1.202 -2.278
C -1.405 -0.846 0.240
O 2.079 -1.400 -0.992
C -0.114 -0.184 0.829
H -1.622 -0.104 -1.873
H -4.281 -0.195 1.819
H 4.007 -0.514 -2.474
H 4.332 0.304 -0.950
N 1.379 0.755 -1.056
H 1.639 1.689 -1.313
C -2.644 -0.074 0.612

**O/C=C/CC1CCC1, C7H12O**

Rotational constants (GHz): 5.587, 0.883, 0.811

20
C7H12O
H -1.000 1.234 -0.512
H 1.868 -0.985 -2.659
H -0.778 0.193 2.392
C 0.817 0.230 -0.002
H 2.609 1.280 -0.923
H -0.066 2.035 0.741
C 0.597 -1.084 -0.783
H -0.299 -1.010 -1.402
C -0.397 1.055 0.382
C -1.234 0.381 1.423
H -2.806 -0.790 2.918
H 1.122 1.276 -1.891
H 0.561 -2.016 -0.224
C 1.712 0.714 -1.166
C -2.482 -0.029 1.205
H -2.988 0.125 0.262
C 1.870 -0.760 -1.595
H 1.433 0.036 0.880
H 2.751 -1.210 -1.140
O -3.289 -0.675 2.095

**C#C/C=N/C(=O)Cc1ccc([N+](=O)[O-])cc1, C11H8N2O3**

Rotational constants (GHz): 0.816, 0.295, 0.241

24
C11H8N2O3
C 0.838 0.437 -0.892
C -3.428 -1.503 -0.106
H -5.361 -1.317 1.066
O -0.337 -2.164 -2.793
C 1.551 1.047 1.705
C 2.325 0.143 0.995
H 2.547 -0.862 -0.881
C -2.195 -1.670 -0.805
H -0.792 1.800 -0.591
H 1.288 -0.243 -2.886
C -0.547 -1.097 -2.271
H -0.138 2.354 1.748
H -0.065 0.903 -2.776
C 0.433 1.656 1.158
H -1.636 -2.586 -0.613
O 1.220 2.156 3.698
N 1.929 1.370 3.087
H 3.189 -0.304 1.460
C -4.453 -1.412 0.523
C 0.429 0.060 -2.293
O 2.927 0.832 3.541
N -1.766 -0.782 -1.617
C 0.082 1.343 -0.148
C 1.958 -0.158 -0.309

**Nc1ccc(COC(=O)/C=C/C(F)F)cc1, C11H11F2NO2**

Rotational constants (GHz): 1.123, 0.181, 0.170

27
C11H11F2NO2
F -0.591 1.331 5.421
H -0.631 1.611 -3.978
C 0.500 0.547 -2.499
H 0.119 -0.802 3.947
H 1.835 -1.791 -0.465
C 0.670 1.056 4.997
H 2.649 -0.434 -1.281
C -0.631 0.802 -3.259
F 1.305 0.439 6.029
H -2.986 1.158 -4.266
N -2.891 0.220 -3.915
H 1.177 1.999 4.799
C 0.529 -0.497 -1.576
O 1.763 0.063 0.453
H -0.611 -2.092 -0.712
C 1.752 -0.746 -0.753
H 1.684 1.421 2.508
C 0.622 0.148 3.821
C -1.748 -1.038 -2.188
H 1.377 1.168 -2.630
C -0.612 -1.286 -1.432
C -1.773 0.011 -3.110
H -2.624 -1.663 -2.068
C 1.118 -0.455 1.505
H -3.755 -0.119 -3.527
O 0.574 -1.531 1.520
C 1.177 0.478 2.657